Deprotonation enthalpies (calculated, gas phase, 298.15 K, ±0.5 kcal/mol)

**O=C(O)c1ccc(-c2ccccc2)cn1**

ion formed: atom; deprotonation enthalpy (kcal/mol)
O=C([O-])c1ccc(-c2ccccc2)cn1: O; 343.7

**O=CC1CC1[SiH3]**

O=C[C-]1CC1[SiH3]: C; 372.1

**[SiH3]C1NC1C1CCC1**

[SiH3]C1[N-]C1C1CCC1: N; 376.1

**NC(N)C(=O)OCO**

N[C-](N)C(=O)OCO: C; 363.3
[NH-]C(N)C(=O)OCO: N; 376.0

**C#CC1CN(C(C)(C)C)CCO1**

[C-]#CC1CN(C(C)(C)C)CCO1: C; 375.3